# Bonds broken and formed, calculated (isolated molecules, 298.15 K, bond dissociation enthalpies in kJ/mol, from a machine-learned potential, ±3 kJ/mol)

COCOC(=O)c1cccc(C(N)=O)c1 + O (water) -> COCOC(=O)c1cccc(O)c1 + NC=O (formamide)
Broken: C-C in COCOC(=O)c1cccc(C(N)=O)c1 421.9, O-H in O (water) 496.4
Formed: C-O in COCOC(=O)c1cccc(O)c1 468.2, C-H in NC=O (formamide) 392.6
ΔH = 918.3 - 860.8 = 57.5 kJ/mol